Relaxed molecules, calculated positions (Å). Atoms in the order of the SMILES, hydrogens last

atom x y z
C1 -0.670 2.265 -1.980
C2 -0.572 2.110 -0.658
C3 -0.222 0.869 0.047
C4 -0.157 0.875 1.443
C5 0.172 -0.271 2.158
C6 0.445 -1.457 1.493
C7 0.374 -1.450 0.107
N8 0.660 -2.698 -0.618
O9 0.948 -3.683 0.045
O10 0.592 -2.675 -1.838
C11 0.051 -0.325 -0.625
H12 -0.935 3.223 -2.402
H13 -0.492 1.457 -2.676
H14 -0.763 2.963 -0.017
H15 -0.368 1.794 1.973
H16 0.216 -0.240 3.237
H17 0.704 -2.365 2.014
H18 0.017 -0.395 -1.701

Bonds of each atom but hydrogen, with their lengths:
C1: C2 1.335, H12 1.080, H13 1.081
C2: C1 1.335, C3 1.470, H14 1.084
C3: C2 1.470, C4 1.398, C11 1.397
C4: C3 1.398, C5 1.390, H15 1.082
C5: C4 1.390, C6 1.387, H16 1.080
C6: C5 1.387, C7 1.388, H17 1.078
C7: C6 1.388, N8 1.471, C11 1.380
N8: C7 1.471, O9 1.222, O10 1.222
O9: N8 1.222
O10: N8 1.222
C11: C3 1.397, C7 1.380, H18 1.079

Double bonds: C1=C2, N8=O9
Aromatic bonds: C3:C4, C3:C11, C4:C5, C5:C6, C6:C7, C7:C11

SMILES: C=Cc1cccc([N+](=O)[O-])c1


atom x y z
C1 1.368 -0.755 2.708
C2 0.799 -1.788 2.070
C3 0.755 -3.148 2.706
C4 0.187 -1.620 0.737
C5 -0.520 -2.607 0.157
C6 0.387 -0.338 0.031
C7 -0.596 0.328 -0.582
C8 -0.472 1.607 -1.367
C9 -1.383 2.658 -0.728
C10 -0.953 1.335 -2.796
C11 0.958 2.132 -1.407
H12 1.387 0.238 2.284
H13 1.814 -0.888 3.684
H14 -0.275 -3.460 2.888
H15 1.214 -3.899 2.064
H16 1.278 -3.138 3.660
H17 -0.928 -2.478 -0.835
H18 -0.698 -3.550 0.652
H19 1.394 0.060 0.028
H20 -1.603 -0.077 -0.521
H21 -2.413 2.302 -0.676
H22 -1.054 2.891 0.285
H23 -1.371 3.578 -1.314
H24 -0.930 2.253 -3.385
H25 -1.977 0.958 -2.795
H26 -0.318 0.595 -3.284
H27 1.328 2.349 -0.404
H28 1.631 1.411 -1.873
H29 0.997 3.054 -1.987

Bonds of each atom but hydrogen, with their lengths:
C1: C2 1.341, H12 1.080, H13 1.081
C2: C1 1.341, C3 1.502, C4 1.476
C3: C2 1.502, H14 1.091, H15 1.089, H16 1.088
C4: C2 1.476, C5 1.346, C6 1.477
C5: C4 1.346, H17 1.080, H18 1.080
C6: C4 1.477, C7 1.336, H19 1.083
C7: C6 1.336, C8 1.506, H20 1.087
C8: C7 1.506, C9 1.531, C10 1.532, C11 1.524
C9: C8 1.531, H21 1.091, H22 1.090, H23 1.091
C10: C8 1.532, H24 1.091, H25 1.091, H26 1.090
C11: C8 1.524, H27 1.091, H28 1.091, H29 1.090

Double bonds: C1=C2, C4=C5, C6=C7

SMILES: C=C(C)C(=C)/C=C/C(C)(C)C